## Computed tautomers (gas phase, 298.15 K, ±0.4 kcal/mol)

tautomer A: tautomer B, ΔH (A to B) (kcal/mol), ΔG (A to B) (kcal/mol)
NCCC(=O)CC(=O)O: NCCC(=O)C=C(O)O, 4.9, 5.8
NCCC(=O)CC(=O)O: NCCC(O)=CC(=O)O, -1.8, -1.3
NCCC(=O)CC(=O)O: NCC=C(O)C=C(O)O, 21.3, 22.1
NCCC(=O)CC(=O)O: NCC=C(O)CC(=O)O, 6.2, 6.9